**Computed weakest bonds (isolated molecules, 298.15 K, from a machine-learned potential, ±2 kJ/mol)**

molecule                            weakest bond  bond dissociation enthalpy (kJ/mol)
O=[N+]([O-])N1CCN(c2ccccc2)CC1      N-N           196.0
COOc1ncccc1-c1ccccc1                O-O           81.1
C=CN[N+](=O)[O-]                    N-N           146.0
O=[N+]([O-])N1CCN([N+](=O)[O-])CC1  N-N           193.7
NC(=O)c1ccc(N[N+](=O)[O-])cc1       N-N           144.0
COOCCCF                             O-O           161.5
OOCBr                               O-O           183.8
CC(=O)NC1CCN([N+](=O)[O-])C(=O)C1   N-N           183.7
O=[N+]([O-])C1CN([N+](=O)[O-])CCO1  N-N           180.5